Conformers, calculated (gas phase, atoms numbered as in the SMILES, hydrogens last, from a machine-learned potential, ±0.1 kcal/mol)

CC(C)/C=C/Oc1ccccc1:

conformer,shape,energy above the lowest (kcal/mol)
1,C1-C2-C4-C5 123°; C4-C5-O6-C7 149°; C5-O6-C7-C8 -25°,0.00
2,C1-C2-C4-C5 1°; C4-C5-O6-C7 149°; C5-O6-C7-C8 156°,0.38
3,C1-C2-C4-C5 119°; C4-C5-O6-C7 1°; C5-O6-C7-C8 -93°,0.69
4,C1-C2-C4-C5 124°; C4-C5-O6-C7 2°; C5-O6-C7-C8 -93°,1.24
5,C1-C2-C4-C5 120°; C4-C5-O6-C7 4°; C5-O6-C7-C8 81°,1.27

CC(C)/C=C\S:

conformer,shape,energy above the lowest (kcal/mol)
1,C1-C2-C4-C5 119°; C4-C5-S6-H16 179°,0.00
2,C1-C2-C4-C5 87°; C4-C5-S6-H16 -5°,0.56
3,C1-C2-C4-C5 63°; C4-C5-S6-H16 -179°,2.72
4,C1-C2-C4-C5 -64°; C4-C5-S6-H16 -1°,3.86

16
CC(C)/C=C\S conformer 1, 0.00 kcal/mol
C -1.292 0.775 -1.012
C -0.489 -0.161 -0.110
C -0.603 -1.605 -0.595
C 0.948 0.262 -0.072
C 1.627 0.649 1.009
S 0.917 0.730 2.621
H -0.891 0.761 -2.026
H -1.254 1.801 -0.648
H -2.336 0.463 -1.059
H -0.902 -0.103 0.900
H -0.176 -1.704 -1.595
H -1.647 -1.913 -0.643
H -0.071 -2.285 0.069
H 1.480 0.248 -1.018
H 2.665 0.936 0.940
H 2.024 1.146 3.239

16
CC(C)/C=C\S conformer 2, 0.56 kcal/mol
C 0.057 1.377 -0.703
C 0.373 -0.043 -0.231
C 1.848 -0.177 0.130
C -0.488 -0.416 0.941
C -1.712 -0.950 0.898
S -2.673 -1.378 -0.505
H 0.669 1.643 -1.565
H -0.992 1.479 -0.976
H 0.265 2.092 0.094
H 0.163 -0.736 -1.052
H 2.086 -1.189 0.453
H 2.481 0.068 -0.723
H 2.102 0.506 0.943
H -0.083 -0.210 1.926
H -2.239 -1.173 1.815
H -1.857 -0.891 -1.445

16
CC(C)/C=C\S conformer 3, 2.72 kcal/mol
C 0.756 -1.189 -0.906
C -0.168 -0.861 0.268
C -1.579 -0.524 -0.218
C 0.401 0.220 1.154
C 0.672 1.491 0.837
S 0.420 2.235 -0.739
H 0.350 -2.021 -1.483
H 1.749 -1.466 -0.555
H 0.863 -0.337 -1.576
H -0.242 -1.760 0.883
H -1.578 0.361 -0.853
H -1.986 -1.352 -0.798
H -2.246 -0.332 0.622
H 0.622 -0.056 2.178
H 1.080 2.153 1.586
H 0.886 3.439 -0.399

16
CC(C)/C=C\S conformer 4, 3.86 kcal/mol
C 1.104 0.796 -0.847
C -0.253 0.749 -0.142
C -1.292 -0.030 -0.950
C -0.149 0.272 1.287
C 0.245 -0.914 1.763
S 0.787 -2.376 0.959
H 0.993 1.208 -1.851
H 1.804 1.422 -0.295
H 1.553 -0.192 -0.939
H -0.611 1.780 -0.090
H -2.268 0.015 -0.469
H -1.384 0.392 -1.951
H -1.029 -1.082 -1.053
H -0.433 0.990 2.048
H 0.255 -1.065 2.835
H 0.680 -1.964 -0.305